**Computed bond dissociation enthalpy by substituent (isolated molecules, 298.15 K, machine-learned potential, ±0.02 eV)**

substituent: molecule; product; bond dissociation enthalpy (eV)
- dimethylphosphino: CC(=O)Cc1ccc(P(C)C)cc1; CC(=O)Cc1c[c]c(P(C)C)cc1 + [H]; 4.830
- methyl: CC(=O)Cc1ccc(C)cc1; CC(=O)Cc1c[c]c(C)cc1 + [H]; 4.880
- H: (2-oxopropyl)benzene, CC(=O)Cc1ccccc1; CC(=O)Cc1c[c]ccc1 + [H]; 4.883
- methoxymethyl: COCc1ccc(CC(C)=O)cc1; COCc1[c]cc(CC(C)=O)cc1 + [H]; 4.888
- cyanomethyl: CC(=O)Cc1ccc(CC#N)cc1; CC(=O)Cc1c[c]c(CC#N)cc1 + [H]; 4.889
- methoxycarbonyl: COC(=O)c1ccc(CC(C)=O)cc1; COC(=O)c1[c]cc(CC(C)=O)cc1 + [H]; 4.932
- trifluoromethyl: CC(=O)Cc1ccc(C(F)(F)F)cc1; CC(=O)Cc1c[c]c(C(F)(F)F)cc1 + [H]; 4.948
- fluoro: CC(=O)Cc1ccc(F)cc1; CC(=O)Cc1c[c]c(F)cc1 + [H]; 4.995

- mercapto: O=C(S)CC1CCC1; O=[C]S + [CH2]C1CCC1; 3.504
- methylthio: CSC(=O)CC1CCC1; CS[C]=O + [CH2]C1CCC1; 3.574
- H: O=CCC1CCC1; [CH]=O + [CH2]C1CCC1; 3.593
- 4-methoxyphenyl: COc1ccc(C(=O)CC2CCC2)cc1; COc1ccc([C]=O)cc1 + [CH2]C1CCC1; 3.605
- 4-chlorophenyl: O=C(CC1CCC1)c1ccc(Cl)cc1; O=[C]c1ccc(Cl)cc1 + [CH2]C1CCC1; 3.640
- 4-nitrophenyl: O=C(CC1CCC1)c1ccc([N+](=O)[O-])cc1; O=[C]c1ccc([N+](=O)[O-])cc1 + [CH2]C1CCC1; 3.675
- chloro: O=C(Cl)CC1CCC1; O=[C]Cl + [CH2]C1CCC1; 3.764
- methoxy: COC(=O)CC1CCC1; CO[C]=O + [CH2]C1CCC1; 4.035

- isopropyl: CC(=O)Nc1ccc(C(C)C)cc1; CC(=O)Nc1[c]cc(C(C)C)cc1 + [H]; 4.883
- ethyl: CCc1ccc(NC(C)=O)cc1; CCc1c[c]c(NC(C)=O)cc1 + [H]; 4.887
- isopropenyl: C=C(C)c1ccc(NC(C)=O)cc1; C=C(C)c1c[c]c(NC(C)=O)cc1 + [H]; 4.887
- H: acetamidobenzene, CC(=O)Nc1ccccc1; CC(=O)Nc1[c]cccc1 + [H]; 4.895
- formyl: CC(=O)Nc1ccc(C=O)cc1; CC(=O)Nc1[c]cc(C=O)cc1 + [H]; 4.898
- ethynyl: C#Cc1ccc(NC(C)=O)cc1; C#Cc1c[c]c(NC(C)=O)cc1 + [H]; 4.906
- fluoro: CC(=O)Nc1ccc(F)cc1; CC(=O)Nc1[c]cc(F)cc1 + [H]; 4.909
- trifluoromethyl: CC(=O)Nc1ccc(C(F)(F)F)cc1; CC(=O)Nc1[c]cc(C(F)(F)F)cc1 + [H]; 4.922